Calculated electron affinities of radicals (isolated molecules, 298.15 K, from a machine-learned potential, ±0.5 kcal/mol):

radical,anion,electron affinity (kcal/mol)
COC1(NC(C)=O)CC([NH])CS1,COC1(NC(C)=O)CC([NH-])CS1,35.4
[CH2]C(=O)NC1(OC)CC(N)CS1,[CH2-]C(=O)NC1(OC)CC(N)CS1,43.7
COC1([N]C(C)=O)CC(N)CS1,COC1([N-]C(C)=O)CC(N)CS1,69.0